Conformers, computed (gas phase, atoms numbered as in the SMILES, hydrogens last, machine-learned potential, ±0.4 kJ/mol):

CN[C@@]1(S(C)(=O)=O)S[C@H](OC)C[C@H]1CN

conformer,shape,relative energy (kJ/mol)
1,C1-N2-C3-S4 -64°; N2-C3-S4-C5 -161°; S8-C9-O10-C11 68°; C12-C13-C14-N15 -161°; C13-C14-N15-H32 -76°; hydrogen bond N15-H···O7 2.10 Å,0.00
2,C1-N2-C3-S4 -71°; N2-C3-S4-C5 -179°; S8-C9-O10-C11 70°; C12-C13-C14-N15 -68°; C13-C14-N15-H32 170°,4.60
3,C1-N2-C3-S4 -67°; N2-C3-S4-C5 90°; S8-C9-O10-C11 67°; C12-C13-C14-N15 -68°; C13-C14-N15-H32 -69°,6.80
4,C1-N2-C3-S4 -58°; N2-C3-S4-C5 86°; S8-C9-O10-C11 67°; C12-C13-C14-N15 58°; C13-C14-N15-H32 -69°; hydrogen bond N2-H···N15 2.06 Å,7.02
5,C1-N2-C3-S4 -172°; N2-C3-S4-C5 163°; S8-C9-O10-C11 69°; C12-C13-C14-N15 -71°; C13-C14-N15-H32 -63°; hydrogen bond N2-H···O6 2.21 Å,7.75

CN[C@@]1(S(N)(=O)=O)C[C@@H]1C(=O)O

conformer,shape,relative energy (kJ/mol)
1,C1-N2-C3-S4 -74°; N2-C3-S4-N5 -66°; C3-S4-N5-H17 151°; C8-C9-C10-O11 -141°; C9-C10-O12-H22 -179°; hydrogen bond N5-H···O11 2.16 Å,0.00
2,C1-N2-C3-S4 72°; N2-C3-S4-N5 -71°; C3-S4-N5-H17 -81°; C8-C9-C10-O11 -136°; C9-C10-O12-H22 180°; hydrogen bond N5-H···O11 2.16 Å,3.05
3,C1-N2-C3-S4 -79°; N2-C3-S4-N5 150°; C3-S4-N5-H17 -142°; C8-C9-C10-O11 -16°; C9-C10-O12-H22 178°; hydrogen bond N5-H···O11 2.11 Å,8.40
4,C1-N2-C3-S4 -71°; N2-C3-S4-N5 -66°; C3-S4-N5-H17 -59°; C8-C9-C10-O11 41°; C9-C10-O12-H22 -178°,11.76

CN[C@@]1(S(N)(=O)=O)C[C@H]1C(=O)O

conformer,shape,relative energy (kJ/mol)
1,C1-N2-C3-S4 82°; N2-C3-S4-N5 66°; C3-S4-N5-H17 134°; C8-C9-C10-O11 21°; C9-C10-O12-H22 179°,0.00
2,C1-N2-C3-S4 -79°; N2-C3-S4-N5 74°; C3-S4-N5-H17 110°; C8-C9-C10-O11 -123°; C9-C10-O12-H22 12°; hydrogen bond O12-H···N2 1.77 Å,2.72
3,C1-N2-C3-S4 -75°; N2-C3-S4-N5 -170°; C3-S4-N5-H17 -124°; C8-C9-C10-O11 -124°; C9-C10-O12-H22 12°; hydrogen bond O12-H···N2 1.77 Å,3.70
4,C1-N2-C3-S4 66°; N2-C3-S4-N5 60°; C3-S4-N5-H17 -126°; C8-C9-C10-O11 2°; C9-C10-O12-H22 179°,4.90
5,C1-N2-C3-S4 63°; N2-C3-S4-N5 -76°; C3-S4-N5-H17 116°; C8-C9-C10-O11 0°; C9-C10-O12-H22 179°,5.86

CN[C@@]1(S(N)(=O)=O)CC[C@@H](C(N)=O)[C@@H](C(=O)Oc2ccccn2)S1

conformer,shape,relative energy (kJ/mol)
1,C1-N2-C3-S4 -86°; N2-C3-S4-N5 -52°; C3-S4-N5-H29 56°; C9-C10-C11-N12 -166°; C10-C11-N12-H36 -178°; N2 on C3 equatorial; S4 on C3 axial; C11 on C10 axial; C15 on C14 equatorial; hydrogen bond N12-H···N23 2.19 Å,0.00
2,C1-N2-C3-S4 180°; N2-C3-S4-N5 -58°; C3-S4-N5-H29 -66°; C9-C10-C11-N12 156°; C10-C11-N12-H36 -16°; N2 on C3 equatorial; S4 on C3 axial; C11 on C10 axial; C15 on C14 equatorial; hydrogen bond N12-H···O16 2.10 Å,9.06
3,C1-N2-C3-S4 -171°; N2-C3-S4-N5 -51°; C3-S4-N5-H29 -104°; C9-C10-C11-N12 -173°; C10-C11-N12-H36 16°; N2 on C3 equatorial; S4 on C3 axial; C11 on C10 axial; C15 on C14 equatorial; hydrogen bond N12-H···O16 2.08 Å,12.67
4,C1-N2-C3-S4 -80°; N2-C3-S4-N5 -51°; C3-S4-N5-H29 -99°; C9-C10-C11-N12 178°; C10-C11-N12-H36 -179°; N2 on C3 equatorial; S4 on C3 axial; C11 on C10 axial; C15 on C14 equatorial,13.93